Geometry, calculated (gas phase, Å, at the energy minimum)

18
C6H8N2O2
C 1.362 -0.375 -1.590
C -0.964 0.499 0.984
H -3.209 0.622 2.326
O -1.363 -0.271 2.003
H 1.439 0.202 -3.646
H 2.727 -0.880 -3.102
H 0.431 -2.216 0.816
C -0.006 -0.175 0.123
H -2.532 -0.385 3.637
H 2.763 0.832 -2.663
C 2.115 -0.029 -2.824
H 0.266 1.415 -1.237
N 0.507 0.475 -0.975
C 0.580 -1.415 0.114
N 1.429 -1.532 -0.953
H -1.882 1.248 3.319
O -1.353 1.631 0.793
C -2.311 0.353 2.876

Structure: COC(=O)c1cnc(C)[nH]1